**Conformers of CS(=O)(=O)[C@H]1SCC[C@@H]1SC#N, computed (gas phase, atoms numbered as in the SMILES, hydrogens last, machine-learned potential, ±0.4 kJ/mol)**

conformer	shape	ΔE (kJ/mol)
1	C1-S2-C5-S6 60°; C8-C9-S10-C11 -61°	0.00
2	C1-S2-C5-S6 59°; C8-C9-S10-C11 -170°	0.35
3	C1-S2-C5-S6 59°; C8-C9-S10-C11 53°	6.51
4	C1-S2-C5-S6 167°; C8-C9-S10-C11 67°	7.54
5	C1-S2-C5-S6 169°; C8-C9-S10-C11 -66°	7.75